Conformers of CCO[C@@]12C[C@@H](Br)C[C@@H](S)[C@]1(C(=O)[C@](O)(C#N)N(C)C)C2, computed (gas phase, atoms numbered as in the SMILES, hydrogens last, ±0.004 eV)

conformer,shape,ΔE (eV)
1,C1-C2-O3-C4 -172°; C2-O3-C4-C5 82°; C8-C9-S10-H33 -41°; C9-C11-C12-O13 66°; C11-C12-C14-O15 158°; hydrogen bond O15-H···O13 1.96 Å,0.000
2,C1-C2-O3-C4 65°; C2-O3-C4-C5 69°; C8-C9-S10-H33 49°; C9-C11-C12-O13 45°; C11-C12-C14-O15 160°; hydrogen bond O15-H···O13 1.94 Å,0.009
3,C1-C2-O3-C4 125°; C2-O3-C4-C5 -61°; C8-C9-S10-H33 -132°; C9-C11-C12-O13 91°; C11-C12-C14-O15 160°; hydrogen bond O15-H···O13 1.94 Å,0.021
4,C1-C2-O3-C4 107°; C2-O3-C4-C5 -61°; C8-C9-S10-H33 -59°; C9-C11-C12-O13 98°; C11-C12-C14-O15 111°,0.151
5,C1-C2-O3-C4 178°; C2-O3-C4-C5 78°; C8-C9-S10-H33 -48°; C9-C11-C12-O13 -87°; C11-C12-C14-O15 -8°; hydrogen bond O15-H···O3 1.86 Å,0.225